Proton affinities (computed, isolated molecules, 298.15 K, machine-learned potential, ±2 kJ/mol):

O=Cc1coc(CO)n1

{"ion_formed": "O=Cc1coc(CO)[nH+]1", "atom": "N", "proton_affinity_kj_per_mol": 889}
{"ion_formed": "OCc1nc(C=[OH+])co1", "atom": "O", "proton_affinity_kj_per_mol": 831}

C=CC1CCN(Cl)CC1

{"ion_formed": "C=CC1CC[NH+](Cl)CC1", "atom": "N", "proton_affinity_kj_per_mol": 895}

CCCC(=O)OC(C)CC=O

{"ion_formed": "CCCC(=[OH+])OC(C)CC=O", "atom": "O", "proton_affinity_kj_per_mol": 883}
{"ion_formed": "CCCC(=O)[OH+]C(C)CC=O", "atom": "O", "proton_affinity_kj_per_mol": 822}

c1cc2c(cn1)NCC2

{"ion_formed": "c1cc2c(c[nH+]1)NCC2", "atom": "N", "proton_affinity_kj_per_mol": 975}
{"ion_formed": "c1cc2c(cn1)[NH2+]CC2", "atom": "N", "proton_affinity_kj_per_mol": 894}

O=C=C(CC(=O)O)C(=O)O

{"ion_formed": "O=C=C(CC(=O)O)C(O)=[OH+]", "atom": "O", "proton_affinity_kj_per_mol": 862}

COC(=O)C1=NOCC1

{"ion_formed": "COC(=O)C1=[NH+]OCC1", "atom": "N", "proton_affinity_kj_per_mol": 857}
{"ion_formed": "COC(=[OH+])C1=NOCC1", "atom": "O", "proton_affinity_kj_per_mol": 843}
{"ion_formed": "COC(=O)C1=N[OH+]CC1", "atom": "O", "proton_affinity_kj_per_mol": 771}
{"ion_formed": "C[OH+]C(=O)C1=NOCC1", "atom": "O", "proton_affinity_kj_per_mol": 766}

N#Cc1ccc(C(F)(F)F)o1

{"ion_formed": "[NH+]#Cc1ccc(C(F)(F)F)o1", "atom": "N", "proton_affinity_kj_per_mol": 764}

NC(=O)C1SC(O)CCOC1(N)S(=O)(=O)c1nnc(Br)[nH]1

{"ion_formed": "NC(=O)C1SC(O)CCOC1(N)S(=O)(=O)c1[nH]c(Br)n[nH+]1", "atom": "N", "proton_affinity_kj_per_mol": 943}
{"ion_formed": "NC(=O)C1SC(O)CCOC1([NH3+])S(=O)(=O)c1nnc(Br)[nH]1", "atom": "N", "proton_affinity_kj_per_mol": 921}
{"ion_formed": "NC(=O)C1SC(O)CCOC1(N)S(=O)(=O)c1n[nH+]c(Br)[nH]1", "atom": "N", "proton_affinity_kj_per_mol": 921}
{"ion_formed": "NC(=[OH+])C1SC(O)CCOC1(N)S(=O)(=O)c1nnc(Br)[nH]1", "atom": "O", "proton_affinity_kj_per_mol": 918}
{"ion_formed": "NC(=O)C1[SH+]C(O)CCOC1(N)S(=O)(=O)c1nnc(Br)[nH]1", "atom": "S", "proton_affinity_kj_per_mol": 828}

CC(=O)Cc1cccc(OO)c1

{"ion_formed": "CC(=[OH+])Cc1cccc(OO)c1", "atom": "O", "proton_affinity_kj_per_mol": 857}
{"ion_formed": "CC(=O)Cc1cccc([OH+]O)c1", "atom": "O", "proton_affinity_kj_per_mol": 751}

CC(=O)C(C)CC#N

{"ion_formed": "CC(=O)C(C)CC#[NH+]", "atom": "N", "proton_affinity_kj_per_mol": 823}
{"ion_formed": "CC(=[OH+])C(C)CC#N", "atom": "O", "proton_affinity_kj_per_mol": 805}

CC(CO)C1CCSC1NC(=O)N(c1cnno1)C(C)C

{"ion_formed": "CC(CO)C1CCSC1NC(=O)N(c1c[nH+]no1)C(C)C", "atom": "N", "proton_affinity_kj_per_mol": 874}
{"ion_formed": "CC(CO)C1CCSC1NC(=O)N(c1cn[nH+]o1)C(C)C", "atom": "N", "proton_affinity_kj_per_mol": 866}
{"ion_formed": "CC(CO)C1CC[SH+]C1NC(=O)N(c1cnno1)C(C)C", "atom": "S", "proton_affinity_kj_per_mol": 866}